**Tautomeric equilibria (computed, isolated molecules, 298.15 K, ±1.7 kJ/mol)**

tautomer A	tautomer B	ΔH (A to B) (kJ/mol)	ΔG (A to B) (kJ/mol)
c1cc2nnnc-2[nH]n1	c1cc2nn[nH]c2nn1	-31.5	-31.6
c1cc2nnnc-2n[nH]1	c1cc2nn[nH]c2nn1	-39.8	-40.0
c1cc2[nH]nnc2nn1	c1cc2nn[nH]c2nn1	-9.7	-9.5
c1cc2n[nH]nc2nn1	c1cc2nn[nH]c2nn1	-12.4	-13.0